**Enthalpies of isomers (computed, isolated molecules, 298.15 K, ±0.3 kcal/mol)**

C12H19NO5:

isomer,ΔH relative to the lowest isomer listed (kcal/mol)
CC(=O)CO[C@@]1(C=O)C[C@@H](CO)CN(C(C)=O)C1,3.5
CC(=O)CO[C@@]1(C=O)C[C@H](CO)CN(C(C)=O)C1,0.0

C8H8F3NO:

isomer,ΔH relative to the lowest isomer listed (kcal/mol)
C/N=C(/Cc1ccco1)C(F)(F)F,1.9
C/N=C(\Cc1ccco1)C(F)(F)F,0.0

C6H9NO:

isomer,ΔH relative to the lowest isomer listed (kcal/mol)
C#CC[C@@H](O)/C=C/N,1.2
C#CC[C@@H](O)/C=C\N,0.0

C14H21N3O:

isomer,ΔH relative to the lowest isomer listed (kcal/mol)
C(=N/[C@@]12CCCCC[C@H]1CCCC2)/c1ncno1,6.3
C(=N\[C@@]12CCCCC[C@@H]1CCCC2)/c1ncno1,1.8
C(=N\[C@@]12CCCCC[C@H]1CCCC2)/c1ncno1,0.0
C(=N/[C@@]12CCCCC[C@@H]1CCCC2)/c1ncno1,7.4

C17H20N4S:

isomer,ΔH relative to the lowest isomer listed (kcal/mol)
NN[C@@H]1CC[C@@H](/C=N\c2ccccc2)Cc2ncccc2S1,6.6
NN[C@@H]1CC[C@H](/C=N\c2ccccc2)Cc2ncccc2S1,7.0
NN[C@@H]1CC[C@H](/C=N/c2ccccc2)Cc2ncccc2S1,0.0
NN[C@@H]1CC[C@@H](/C=N/c2ccccc2)Cc2ncccc2S1,4.2

C13H12O4:

isomer,ΔH relative to the lowest isomer listed (kcal/mol)
C=C/C=C(/Oc1ccccc1)C(=O)OC(C)=O,1.5
C=C/C=C(\Oc1ccccc1)C(=O)OC(C)=O,0.0